## Calculated torsional energies (gas phase, the rest relaxed at each angle, atoms numbered as in the SMILES, hydrogens last, ±0.1 kcal/mol)

### O=C(O)/C=C/Br

O1-C2-C4-C5 angle (degrees),energy (kcal/mol)
0,0.0
30,1.2
60,4.2
90,6.4
120,4.1
150,1.2
180,0.2
210,1.2
240,4.1
270,6.4
300,4.2
330,1.2

### C=C/C=N/c1cccs1

C3-N4-C5-C6 angle (degrees),energy (kcal/mol)
0,1.9
30,1.7
60,2.7
90,4.3
120,2.9
150,0.7
180,0.0
210,0.7
240,2.9
270,4.3
300,2.7
330,1.7